**Conformers, computed (isolated molecules, atoms numbered as in the SMILES, hydrogens last, ±0.4 kJ/mol)**

**O=C(Nc1cnsc1)[C@]12CC[C@@H]1CCO2**

conformer: shape | energy above the lowest (kJ/mol)
- 1: O1-C2-N3-C4 -1°; C2-N3-C4-C5 -179°; O1-C2-C9-C10 47°; hydrogen bond N3-H···O15 2.02 Å | 0.00
- 2: O1-C2-N3-C4 -2°; C2-N3-C4-C5 5°; O1-C2-C9-C10 46°; hydrogen bond N3-H···O15 2.00 Å | 6.08
- 3: O1-C2-N3-C4 -173°; C2-N3-C4-C5 144°; O1-C2-C9-C10 105° | 24.56

**O=C(Nc1cnsc1)Nc1cc2nccnc2nn1**

- 1: O1-C2-N3-C4 0°; C2-N3-C4-C5 180°; O1-C2-N9-C10 -180°; C2-N9-C10-C11 180°; hydrogen bond N3-H···N19 1.89 Å | 0.00
- 2: O1-C2-N3-C4 0°; C2-N3-C4-C5 1°; O1-C2-N9-C10 180°; C2-N9-C10-C11 180°; hydrogen bond N3-H···N19 1.89 Å | 5.38
- 3: O1-C2-N3-C4 0°; C2-N3-C4-C5 180°; O1-C2-N9-C10 0°; C2-N9-C10-C11 0° | 10.09
- 4: O1-C2-N3-C4 -179°; C2-N3-C4-C5 -131°; O1-C2-N9-C10 1°; C2-N9-C10-C11 4° | 15.58
- 5: O1-C2-N3-C4 0°; C2-N3-C4-C5 -1°; O1-C2-N9-C10 0°; C2-N9-C10-C11 1° | 15.92

**O=C(Nc1cnsc1)Nc1nc[nH]c1C(F)F**

- 1: O1-C2-N3-C4 0°; C2-N3-C4-C5 179°; O1-C2-N9-C10 177°; C2-N9-C10-N11 9°; N13-C14-C15-F16 32°; hydrogen bond N3-H···N11 1.91 Å | 0.00
- 2: O1-C2-N3-C4 1°; C2-N3-C4-C5 4°; O1-C2-N9-C10 -176°; C2-N9-C10-N11 -11°; N13-C14-C15-F16 -149°; hydrogen bond N3-H···N11 1.90 Å | 6.25
- 3: O1-C2-N3-C4 0°; C2-N3-C4-C5 179°; O1-C2-N9-C10 -6°; C2-N9-C10-N11 -153°; N13-C14-C15-F16 -107° | 7.90
- 4: O1-C2-N3-C4 -171°; C2-N3-C4-C5 -142°; O1-C2-N9-C10 -5°; C2-N9-C10-N11 -152°; N13-C14-C15-F16 -109° | 12.05
- 5: O1-C2-N3-C4 2°; C2-N3-C4-C5 0°; O1-C2-N9-C10 -5°; C2-N9-C10-N11 -151°; N13-C14-C15-F16 -107° | 13.51

**O=C(Nc1cnsc1)O[C@]12CCCNCC[C@@H]1OCCC2**

- 1: O1-C2-N3-C4 175°; C2-N3-C4-C5 34°; O1-C2-O9-C10 4°; C2-O9-C10-C11 -62°; O9 on C10 axial; C11 on C10 equatorial; C16 on C17 equatorial | 0.00
- 2: O1-C2-N3-C4 178°; C2-N3-C4-C5 30°; O1-C2-O9-C10 6°; C2-O9-C10-C11 -63°; O9 on C10 axial; C11 on C10 equatorial; C16 on C17 equatorial | 0.07
- 3: O1-C2-N3-C4 1°; C2-N3-C4-C5 -180°; O1-C2-O9-C10 2°; C2-O9-C10-C11 -63°; O9 on C10 axial; C11 on C10 equatorial; C16 on C17 equatorial | 5.21
- 4: O1-C2-N3-C4 -174°; C2-N3-C4-C5 -171°; O1-C2-O9-C10 6°; C2-O9-C10-C11 -64°; O9 on C10 axial; C11 on C10 equatorial; C16 on C17 equatorial | 7.87
- 5: O1-C2-N3-C4 1°; C2-N3-C4-C5 180°; O1-C2-O9-C10 0°; C2-O9-C10-C11 -62°; O9 on C10 axial; C11 on C10 equatorial; C16 on C17 equatorial | 8.40

**O=C(Nc1cnsc1)c1ccccc1**

- 1: O1-C2-N3-C4 1°; C2-N3-C4-C5 176°; O1-C2-C9-C10 -24° | 0.00
- 2: O1-C2-N3-C4 0°; C2-N3-C4-C5 12°; O1-C2-C9-C10 -154° | 6.32
- 3: O1-C2-N3-C4 155°; C2-N3-C4-C5 152°; O1-C2-C9-C10 -35° | 18.74
- 4: O1-C2-N3-C4 -158°; C2-N3-C4-C5 36°; O1-C2-C9-C10 -140° | 18.96

**O=C(Nc1cnsc1Oc1cnno1)[C@]12CCN[C@H]1CCCOC2**

- 1: O1-C2-N3-C4 3°; C2-N3-C4-C5 -3°; S7-C8-O9-C10 111°; C8-O9-C10-C11 -176°; O1-C2-C15-C16 29°; hydrogen bond N3-H···O23 1.80 Å | 0.00
- 2: O1-C2-N3-C4 -5°; C2-N3-C4-C5 -142°; S7-C8-O9-C10 -133°; C8-O9-C10-C11 17°; O1-C2-C15-C16 24°; hydrogen bond N3-H···O23 1.84 Å | 4.54
- 3: O1-C2-N3-C4 -1°; C2-N3-C4-C5 8°; S7-C8-O9-C10 -101°; C8-O9-C10-C11 0°; O1-C2-C15-C16 134° | 26.10